Calculated conformers (isolated molecules, atoms numbered as in the SMILES, hydrogens last, machine-learned potential, ±0.004 eV)

C#C[C@H](C=O)/C=C/[S@@](C)=O:

conformer: shape | relative energy (eV)
1: C2-C3-C4-O5 134°; C2-C3-C6-C7 6°; C6-C7-S8-C9 -119° | 0.000
2: C2-C3-C4-O5 -132°; C2-C3-C6-C7 1°; C6-C7-S8-C9 -114° | 0.023
3: C2-C3-C4-O5 128°; C2-C3-C6-C7 -131°; C6-C7-S8-C9 -117° | 0.052
4: C2-C3-C4-O5 -142°; C2-C3-C6-C7 117°; C6-C7-S8-C9 -119° | 0.094
5: C2-C3-C4-O5 -2°; C2-C3-C6-C7 -133°; C6-C7-S8-C9 -118° | 0.107

C#C[C@H](C=O)/C=C\[S@@](C)=O:

1: C2-C3-C4-O5 -139°; C2-C3-C6-C7 -158°; C6-C7-S8-C9 -110° | 0.000
2: C2-C3-C4-O5 -131°; C2-C3-C6-C7 -91°; C6-C7-S8-C9 104° | 0.109

NC(=O)CNS(=O)(=O)CC(=O)O:

1: H13-N1-C2-O3 4°; N1-C2-C4-N5 6°; C2-C4-N5-S6 -110°; C4-N5-S6-O7 -22°; N5-S6-C9-C10 66°; hydrogen bond N1-H···O11 2.02 Å | 0.000
2: H13-N1-C2-O3 174°; N1-C2-C4-N5 -179°; C2-C4-N5-S6 -81°; C4-N5-S6-O7 -25°; N5-S6-C9-C10 54°; hydrogen bond N5-H···O11 2.15 Å | 0.001
3: H13-N1-C2-O3 13°; N1-C2-C4-N5 177°; C2-C4-N5-S6 -96°; C4-N5-S6-O7 -49°; N5-S6-C9-C10 -88° | 0.006
4: H13-N1-C2-O3 -174°; N1-C2-C4-N5 16°; C2-C4-N5-S6 -142°; C4-N5-S6-O7 180°; N5-S6-C9-C10 -62° | 0.025
5: H13-N1-C2-O3 168°; N1-C2-C4-N5 -15°; C2-C4-N5-S6 83°; C4-N5-S6-O7 -97°; N5-S6-C9-C10 62°; hydrogen bond N1-H···O7 2.11 Å; hydrogen bond N5-H···O11 2.21 Å | 0.073

C[C@H](c1ccccc1)[C@H]1CN[C@H]2CCC[C@]21NN:

1: C1-C2-C3-C4 123°; C1-C2-C9-C10 180°; C15-C16-N17-N18 -176°; C16-N17-N18-H40 -92° | 0.000
2: C1-C2-C3-C4 -61°; C1-C2-C9-C10 178°; C15-C16-N17-N18 -167°; C16-N17-N18-H40 -88° | 0.040
3: C1-C2-C3-C4 -65°; C1-C2-C9-C10 180°; C15-C16-N17-N18 63°; C16-N17-N18-H40 85° | 0.100
4: C1-C2-C3-C4 116°; C1-C2-C9-C10 178°; C15-C16-N17-N18 -168°; C16-N17-N18-H40 90° | 0.119
5: C1-C2-C3-C4 -62°; C1-C2-C9-C10 179°; C15-C16-N17-N18 -53°; C16-N17-N18-H40 -89° | 0.189